# Computed reaction thermochemistry (isolated molecules, 298.15 K, from a machine-learned potential, ±0.7 kcal/mol)

reaction: type | reaction enthalpy (kcal/mol) | Gibbs energy of reaction (kcal/mol) | log10 K
Nc1ccc(C2CC(=O)NC2=O)cc1 + chlorine (ClCl) -> Nc1ccc(C2(Cl)CC(=O)NC2=O)cc1 + hydrogen chloride (Cl): chlorination of a saturated carbon | -26.2 | -25.1 | 18.4
Nc1ccc(C2CC(=O)NC2=O)cc1 + chlorine (ClCl) -> Nc1ccc(C2C(=O)NC(=O)C2Cl)cc1 + hydrogen chloride (Cl): chlorination of a saturated carbon | -25.2 | -24.5 | 18.0
O=C(O)CC1CC(=O)NC1=O + methylamine (CN) -> CNC(=O)CC1CC(=O)NC1=O + water (O): condensation of the acid with methylamine | -7.4 | -6.7 | 4.9
O=C(O)CC1CC(=O)NC1=O + methanol (CO) -> COC(=O)CC1CC(=O)NC1=O + water (O): esterification with methanol | -5.3 | -3.9 | 2.9
O=C1CC(B(O)O)C(=O)N1 + chlorine (ClCl) -> O=C1CC(Cl)(B(O)O)C(=O)N1 + hydrogen chloride (Cl): chlorination of a saturated carbon | -24.0 | -23.4 | 17.2
O=C1CC(B(O)O)C(=O)N1 + chlorine (ClCl) -> O=C1NC(=O)C(B(O)O)C1Cl + hydrogen chloride (Cl): chlorination of a saturated carbon | -24.6 | -23.9 | 17.5
O=C1CC(Br)C(=O)N1 + hydrogen chloride (Cl) -> O=C1CC(Cl)C(=O)N1 + hydrogen bromide (Br): exchange of bromine for chlorine | 2.4 | 2.3 | -1.7
O=C1CC(Br)C(=O)N1 -> O=C1C=CC(=O)N1 + hydrogen bromide (Br): loss of hydrogen bromide | 14.2 | 4.1 | -3.0
O=C1CC(C(=O)O)C(=O)N1 + methylamine (CN) -> CNC(=O)C1CC(=O)NC1=O + water (O): condensation of the acid with methylamine | -11.0 | -10.5 | 7.7
O=C1CC(C(=O)O)C(=O)N1 + methane (C) -> CC1CC(=O)NC1=O + formic acid (O=CO): exchange of groups with methane | 6.4 | 3.8 | -2.8
O=C1CC(C2CC2)C(=O)N1 + hydrogen ([H][H]) -> CCCC1CC(=O)NC1=O: opening of the three-membered ring with hydrogen | -37.2 | -29.7 | 21.8
O=C1CC(C2CC2)C(=O)N1 + hydrogen ([H][H]) -> CC(C)C1CC(=O)NC1=O: opening of the three-membered ring with hydrogen | -38.7 | -30.7 | 22.5